**Calculated isomers (gas phase, 298.15 K, machine-learned potential, ±1 kJ/mol)**

**C9H16O2Si**

{"isomer": "C=C[C@H]([SiH3])C[C@@H](C=C)OC(C)=O", "relative_enthalpy_kj_per_mol": 1}
{"isomer": "C=C[C@H]([SiH3])C[C@H](C=C)OC(C)=O", "relative_enthalpy_kj_per_mol": 0}

**C9H9BrClN3O5**

{"isomer": "CC/C(=N/O)Oc1cc(Cl)cnc1O[C@H](Br)[N+](=O)[O-]", "relative_enthalpy_kj_per_mol": 3}
{"isomer": "CC/C(=N\\O)Oc1cc(Cl)cnc1O[C@H](Br)[N+](=O)[O-]", "relative_enthalpy_kj_per_mol": 0}

**C11H21N3O**

{"isomer": "O[C@H]1CC[C@H](/N=N/[C@H]2CCCNCC2)C1", "relative_enthalpy_kj_per_mol": 6}
{"isomer": "O[C@H]1CC[C@H](/N=N/[C@@H]2CCCNCC2)C1", "relative_enthalpy_kj_per_mol": 3}
{"isomer": "O[C@H]1CC[C@@H](/N=N/[C@H]2CCCNCC2)C1", "relative_enthalpy_kj_per_mol": 0}

**C10H11ClO3S**

{"isomer": "CS(=O)(=O)C/C(O)=C\\c1ccc(Cl)cc1", "relative_enthalpy_kj_per_mol": 10}
{"isomer": "CS(=O)(=O)C/C(O)=C/c1ccc(Cl)cc1", "relative_enthalpy_kj_per_mol": 0}